## Reaction enthalpies from bond strengths, calculated (isolated molecules, 298.15 K, bond dissociation enthalpies in kJ/mol, ±2 kJ/mol)

O=CC1CCC(Cl)N1 + chloromethane (CCl) → CC1CCC(Cl)N1 + O=CCl: ΔH -28.9 kJ/mol
  broken: C-C in O=CC1CCC(Cl)N1 319.0, C-Cl in chloromethane (CCl) 349.7
  formed: C-C in CC1CCC(Cl)N1 350.5, C-Cl in O=CCl 347.1